Vibrations, calculated (gas phase, harmonic)

C=C(C)/C=C\C=C\[SiH3], C7H12Si

Frequencies (harmonic, cm-1): 50, 77, 89, 144, 167, 239, 301, 322, 326, 339, 452, 527, 620, 648, 708, 714, 803, 803, 833, 863, 913, 948, 954, 976, 986, 988, 1028, 1032, 1069, 1104, 1218, 1292, 1338, 1353, 1406, 1436, 1466, 1496, 1513, 1596, 1651, 1669, 2242, 2246, 2250, 3038, 3106, 3117, 3129, 3136, 3147, 3157, 3206, 3239
Zero-point energy: 4.430 eV
Entropy at 298.15 K (vibrations below 60 cm^-1 counted as 60): 414.6 J/(mol K)
Rotational constants (GHz): 4.630, 0.616, 0.549

C=C(C)/C=C/C=C/[Si](C)(C)C, C10H18Si

Frequencies (harmonic, cm-1): 29, 50, 62, 96, 140, 154, 171, 174, 179, 179, 209, 209, 212, 234, 267, 322, 329, 389, 477, 509, 555, 626, 676, 698, 701, 704, 737, 755, 788, 817, 860, 862, 865, 891, 892, 908, 972, 1001, 1030, 1040, 1068, 1147, 1210, 1286, 1286, 1294, 1303, 1317, 1337, 1354, 1415, 1448, 1458, 1461, 1462, 1471, 1471, 1479, 1490, 1505, 1612, 1662, 1678, 3026, 3026, 3027, 3036, 3092, 3098, 3106, 3108, 3110, 3112, 3114, 3114, 3126, 3133, 3140, 3146, 3161, 3238
Zero-point energy: 6.751 eV
Entropy at 298.15 K (vibrations below 60 cm^-1 counted as 60): 519.9 J/(mol K)
Rotational constants (GHz): 2.286, 0.291, 0.281

C=C(C)/C=C/C=C\[Si](C)(C)C, C10H18Si

Frequencies (harmonic, cm-1): 33, 44, 57, 116, 132, 137, 154, 167, 184, 186, 215, 218, 218, 225, 246, 324, 403, 419, 517, 518, 572, 630, 677, 690, 694, 700, 708, 741, 782, 784, 861, 863, 865, 879, 883, 908, 974, 1001, 1024, 1038, 1067, 1093, 1224, 1286, 1288, 1289, 1296, 1328, 1352, 1398, 1415, 1448, 1456, 1460, 1460, 1469, 1470, 1477, 1490, 1504, 1595, 1659, 1677, 3027, 3027, 3027, 3033, 3095, 3107, 3107, 3108, 3110, 3112, 3114, 3115, 3131, 3132, 3142, 3146, 3174, 3237
Zero-point energy: 6.753 eV
Entropy at 298.15 K (vibrations below 60 cm^-1 counted as 60): 517.2 J/(mol K)
Rotational constants (GHz): 1.910, 0.396, 0.367

C=C/C=C/C(=O)O, C5H6O2

Frequencies (harmonic, cm-1): 76, 133, 172, 213, 331, 384, 542, 582, 647, 652, 765, 886, 945, 953, 964, 989, 1041, 1142, 1211, 1268, 1312, 1322, 1386, 1461, 1649, 1698, 1797, 3152, 3164, 3172, 3201, 3249, 3778
Zero-point energy: 2.742 eV
Entropy at 298.15 K (vibrations below 60 cm^-1 counted as 60): 351.1 J/(mol K)
Rotational constants (GHz): 9.529, 1.173, 1.044